**Conformers (computed, isolated molecules, atoms numbered as in the SMILES, hydrogens last, from a machine-learned potential, ±0.4 kJ/mol)**

COC(=O)/C=N\C(=O)C[SiH3]:

conformer: shape | energy above the lowest (kJ/mol)
1: C1-O2-C3-O4 -1°; O2-C3-C5-N6 -163°; C5-N6-C7-O8 79°; N6-C7-C9-Si10 85° | 0.00
2: C1-O2-C3-O4 -2°; O2-C3-C5-N6 -166°; C5-N6-C7-O8 86°; N6-C7-C9-Si10 -90° | 2.51
3: C1-O2-C3-O4 -1°; O2-C3-C5-N6 -167°; C5-N6-C7-O8 90°; N6-C7-C9-Si10 166° | 2.82
4: C1-O2-C3-O4 -3°; O2-C3-C5-N6 -19°; C5-N6-C7-O8 -86°; N6-C7-C9-Si10 -162° | 5.44
5: C1-O2-C3-O4 -4°; O2-C3-C5-N6 -23°; C5-N6-C7-O8 -81°; N6-C7-C9-Si10 84° | 5.74

COC(=O)/C=N\C(=O)Cc1ccc(C)cc1:

1: C1-O2-C3-O4 -1°; O2-C3-C5-N6 -171°; C5-N6-C7-O8 90°; N6-C7-C9-C10 20°; C7-C9-C10-C11 95° | 0.00
2: C1-O2-C3-O4 1°; O2-C3-C5-N6 169°; C5-N6-C7-O8 -88°; N6-C7-C9-C10 -23°; C7-C9-C10-C11 -94° | 0.10
3: C1-O2-C3-O4 2°; O2-C3-C5-N6 12°; C5-N6-C7-O8 -90°; N6-C7-C9-C10 -77°; C7-C9-C10-C11 87° | 1.49
4: C1-O2-C3-O4 -5°; O2-C3-C5-N6 -26°; C5-N6-C7-O8 -81°; N6-C7-C9-C10 -129°; C7-C9-C10-C11 123° | 1.96

COC(=O)/C=N/C(=O)Cc1ccc(OC)cc1:

1: C1-O2-C3-O4 1°; O2-C3-C5-N6 2°; C5-N6-C7-O8 -85°; N6-C7-C9-C10 -72°; C7-C9-C10-C11 -70° | 0.00
2: C1-O2-C3-O4 1°; O2-C3-C5-N6 6°; C5-N6-C7-O8 -82°; N6-C7-C9-C10 -69°; C7-C9-C10-C11 -71° | 0.21
3: C1-O2-C3-O4 -1°; O2-C3-C5-N6 -176°; C5-N6-C7-O8 -83°; N6-C7-C9-C10 -71°; C7-C9-C10-C11 -72° | 1.98

COC(=O)CC(=O)/N=C/B(O)O:

1: C1-O2-C3-O4 1°; O2-C3-C5-C6 -173°; C3-C5-C6-O7 -113°; C5-C6-N8-C9 -120°; N8-C9-B10-O11 179° | 0.00
2: C1-O2-C3-O4 1°; O2-C3-C5-C6 48°; C3-C5-C6-O7 -135°; C5-C6-N8-C9 -123°; N8-C9-B10-O11 0° | 2.45
3: C1-O2-C3-O4 -4°; O2-C3-C5-C6 -85°; C3-C5-C6-O7 6°; C5-C6-N8-C9 130°; N8-C9-B10-O11 -1° | 3.54

COC(=O)CC(=O)/N=C\B(O)O:

1: C1-O2-C3-O4 0°; O2-C3-C5-C6 174°; C3-C5-C6-O7 110°; C5-C6-N8-C9 115°; N8-C9-B10-O11 -147°; hydrogen bond O12-H···O7 1.99 Å | 0.00
2: C1-O2-C3-O4 -4°; O2-C3-C5-C6 -85°; C3-C5-C6-O7 1°; C5-C6-N8-C9 109°; N8-C9-B10-O11 143° | 21.49
3: C1-O2-C3-O4 0°; O2-C3-C5-C6 116°; C3-C5-C6-O7 179°; C5-C6-N8-C9 84°; N8-C9-B10-O11 -166° | 22.36

COC(=O)CC(=O)/N=C/C(F)(F)F:

1: C1-O2-C3-O4 -1°; O2-C3-C5-C6 175°; C3-C5-C6-O7 110°; C5-C6-N8-C9 109°; N8-C9-C10-F11 120° | 0.00
2: C1-O2-C3-O4 0°; O2-C3-C5-C6 -34°; C3-C5-C6-O7 125°; C5-C6-N8-C9 119°; N8-C9-C10-F11 116° | 6.11
3: C1-O2-C3-O4 -3°; O2-C3-C5-C6 -88°; C3-C5-C6-O7 10°; C5-C6-N8-C9 129°; N8-C9-C10-F11 -122° | 8.14
4: C1-O2-C3-O4 -3°; O2-C3-C5-C6 -79°; C3-C5-C6-O7 -9°; C5-C6-N8-C9 -129°; N8-C9-C10-F11 124° | 8.69